Calculated bond strengths of O=NOCBr (gas phase, 298.15 K, some bonds left out, ±1.7 kJ/mol):

| bond | radicals formed | bond dissociation enthalpy (kJ/mol) |
| --- | --- | --- |
| C-Br | [CH2]ON=O + [Br] (bromine atom) | 279.6 |
| C-O | [O]N=O + [CH2]Br | 241.5 |
| N-O | [N]=O + [O]CBr | 160.8 |